Tautomers, calculated (gas phase, 298.15 K, ±1.7 kJ/mol)

tautomer A: tautomer B; ΔH (A to B) (kJ/mol); ΔG (A to B) (kJ/mol)
C=CCC(Br)N=O: C=CCC(Br)=NO; -72; -72
C=C(C)C1NC1[N+](=O)[O-]: C=C(C)C1NC1=[N+]([O-])O; 134; 131
CCC(CSC)C(=O)O: CCC(CSC)=C(O)O; 89; 90